Proton affinities, computed (isolated molecules, 298.15 K, machine-learned potential, ±2 kJ/mol)

**CC(=O)OC(C)S(C)(=O)=O**

ion formed: atom; proton affinity (kJ/mol)
CC(=O)OC(C)S(C)(=O)=[OH+]: O; 837
CC(=[OH+])OC(C)S(C)(=O)=O: O; 837

**C=CCNC(=O)Nc1ccc(F)cc1**

C=CCNC(=[OH+])Nc1ccc(F)cc1: O; 922

**OCC[SiH2]CC1CO1**

OCC[SiH2]CC1C[OH+]1: O; 889

**CN(CC#N)N=O**

CN(CC#[NH+])N=O: N; 759

**COCC(C)C(=O)O**

COCC(C)C(O)=[OH+]: O; 872
C[OH+]CC(C)C(=O)O: O; 871

**COC(=O)C=CN(C)C**

COC(=[OH+])C=CN(C)C: O; 936
COC(=O)C=C[NH+](C)C: N; 928

**N#CCCc1ccc(N)cc1**

N#CCCc1ccc([NH3+])cc1: N; 879
[NH+]#CCCc1ccc(N)cc1: N; 822

**O=C1CC([SiH3])CO1**

[OH+]=C1CC([SiH3])CO1: O; 842
O=C1CC([SiH3])C[OH+]1: O; 766

**CSc1ccc(C(C)(C)C)cn1**

CSc1ccc(C(C)(C)C)c[nH+]1: N; 959
C[SH+]c1ccc(C(C)(C)C)cn1: S; 851

**COP(OC)OCCC#N**

CO[PH+](OC)OCCC#N: P; 923
COP(OCCC#N)[OH+]C: O; 854
COP(OC)OCCC#[NH+]: N; 816
COP(OC)[OH+]CCC#N: O; 803

**O=[N+]([O-])CNS(=O)(=O)CF**

O=[N+]([O-])CNS(=O)(=[OH+])CF: O; 758

**NCCSc1cnns1**

NCCSc1c[nH+]ns1: N; 904
[NH3+]CCSc1cnns1: N; 894
NCCSc1cn[nH+]s1: N; 887
NCC[SH+]c1cnns1: S; 795